**Enthalpies of isomers (computed, isolated molecules, 298.15 K)**

**C13H18N2 (±1 kJ/mol)**

isomer: relative enthalpy (kJ/mol)
NC[C@H]1C=CCC[C@@H]1c1ccc(N)cc1: 0.0
NC[C@H]1C=CCC[C@H]1c1ccc(N)cc1: 7.6

**C11H12FNO2 (±1 kJ/mol)**

O=C(CCF)O/N=C/Cc1ccccc1: 0.0
O=C(CCF)O/N=C\Cc1ccccc1: 2.3

**C9H10BFN2O2 (±3 kJ/mol)**

N#C[C@](N)(CB(O)O)c1ccc(F)cc1: 0.0
N#C[C@](N)(Cc1ccc(F)cc1)B(O)O: 6.2

**C8H15NO (±1.9 kJ/mol)**

CCC/C=C/C(=O)CCN: 0.0
C=CCC[C@](N)(O)CC=C: 45.7
C=CN1CCO[C@H](CC)C1: 46.5
C/N=C(\CC1CCC1)OC: 82.9
C=CCC[C@H](CN)[C@@H]1CO1: 135.2

**C6H8F2N2O2 (±0.9 kJ/mol)**

C=C[C@H](N/C=C/C(F)F)[N+](=O)[O-]: 0.0
C=C[C@H](N/C=C\C(F)F)[N+](=O)[O-]: 4.1

**C15H18N6O (±1.3 kJ/mol)**

Nc1cc(C#CNN[C@H]2C[C@@H](CCO)N2)cc2ccnnc12: 0.0
Nc1cc(C#CNN[C@H]2C[C@H](CCO)N2)cc2ccnnc12: 25.3

**C7H14N2O (±0.8 kJ/mol)**

CC/C=N/C(=O)CN(C)C: 0.0
CC/C=N\C(=O)CN(C)C: 4.4

**C7H16N2 (±0.8 kJ/mol)**

NC[C@H]1CCCC[C@@H]1N: 0.0
NC[C@H]1CCCC[C@H]1N: 5.0